## Computed bond strengths (gas phase, 298.15 K, some bonds left out, machine-learned potential, ±0.5 kcal/mol)

### N#Cc1ccc(CC(O)(O)C(F)(F)F)cc1

bond	radicals formed	bond dissociation enthalpy (kcal/mol)
C-C	[C]#N + OC(O)(Cc1cc[c]cc1)C(F)(F)F	133.3
C-C	N#Cc1cc[c]cc1 + [CH2]C(O)(O)C(F)(F)F	105.9
C-C	[CH2]c1ccc(C#N)cc1 + O[C](O)C(F)(F)F	77.6
C-O	N#Cc1ccc(C[C](O)C(F)(F)F)cc1 + [OH]	99.2
C-C	N#Cc1ccc(C[C](O)O)cc1 + F[C](F)F	94.4
C-F	N#Cc1ccc(CC(O)(O)[C](F)F)cc1 + [F]	127.2
C-H	N#Cc1[c]cc(CC(O)(O)C(F)(F)F)cc1 + [H]	114.6
C-H	N#Cc1c[c]c(CC(O)(O)C(F)(F)F)cc1 + [H]	113.5
C-H	N#Cc1ccc([CH]C(O)(O)C(F)(F)F)cc1 + [H]	92.3
O-H	N#Cc1ccc(CC([O])(O)C(F)(F)F)cc1 + [H]	110.8

### N#Cc1ccc(CC(O)(O)O)cc1

bond	radicals formed	bond dissociation enthalpy (kcal/mol)
C-C	[C]#N + OC(O)(O)Cc1cc[c]cc1	133.9
C-C	N#Cc1cc[c]cc1 + [CH2]C(O)(O)O	106.5
C-C	[CH2]c1ccc(C#N)cc1 + O[C](O)O	78.3
C-O	N#Cc1ccc(C[C](O)O)cc1 + [OH]	103.6
C-H	N#Cc1[c]cc(CC(O)(O)O)cc1 + [H]	114.5
C-H	N#Cc1c[c]c(CC(O)(O)O)cc1 + [H]	113.3
C-H	N#Cc1ccc([CH]C(O)(O)O)cc1 + [H]	91.3
O-H	N#Cc1ccc(CC([O])(O)O)cc1 + [H]	111.6

### N#Cc1ccc(CC(O)O)cc1

bond	radicals formed	bond dissociation enthalpy (kcal/mol)
C-C	[C]#N + OC(O)Cc1cc[c]cc1	133.9
C-C	N#Cc1cc[c]cc1 + [CH2]C(O)O	105.5
C-C	[CH2]c1ccc(C#N)cc1 + O[CH]O	79.2
C-O	N#Cc1ccc(C[CH]O)cc1 + [OH]	100.5
C-H	N#Cc1[c]cc(CC(O)O)cc1 + [H]	114.4
C-H	N#Cc1c[c]c(CC(O)O)cc1 + [H]	113.3
C-H	N#Cc1ccc([CH]C(O)O)cc1 + [H]	92.4
C-H	N#Cc1ccc(C[C](O)O)cc1 + [H]	96.0
O-H	N#Cc1ccc(CC([O])O)cc1 + [H]	107.1

### NC(=O)CC(O)O

bond	radicals formed	bond dissociation enthalpy (kcal/mol)
C-N	[NH2] + O=[C]CC(O)O	101.6
C-C	N[C]=O + [CH2]C(O)O	91.5
C-C	[CH2]C(N)=O + O[CH]O	91.0
C-O	NC(=O)C[CH]O + [OH]	99.2
N-H	[NH]C(=O)CC(O)O + [H]	113.9
C-H	NC(=O)[CH]C(O)O + [H]	98.4
C-H	NC(=O)C[C](O)O + [H]	94.2
O-H	NC(=O)CC([O])O + [H]	108.8

### NC(O)(O)CC1CO1

bond	radicals formed	bond dissociation enthalpy (kcal/mol)
C-N	[NH2] + O[C](O)CC1CO1	89.7
C-O	N[C](O)CC1CO1 + [OH]	100.0
C-C	N[C](O)O + [CH2]C1CO1	87.3
C-C	[CH2]C(N)(O)O + [CH]1CO1	98.9
N-H	[NH]C(O)(O)CC1CO1 + [H]	104.2
O-H	NC([O])(O)CC1CO1 + [H]	105.6
C-H	NC(O)(O)[CH]C1CO1 + [H]	99.6
C-H	NC(O)(O)C[C]1CO1 + [H]	102.9
C-H	NC(O)(O)CC1[CH]O1 + [H]	103.9

### NCC(O)(O)CB(O)O

bond	radicals formed	bond dissociation enthalpy (kcal/mol)
C-N	[NH2] + [CH2]C(O)(O)CB(O)O	89.3
C-C	[CH2]N + OB(O)C[C](O)O	83.7
C-O	NC[C](O)CB(O)O + [OH]	98.0
C-C	NC[C](O)O + [CH2]B(O)O	86.5
C-B	[CH2]C(O)(O)CN + O[B]O	106.6
B-O	NCC(O)(O)C[B]O + [OH]	152.9
N-H	[NH]CC(O)(O)CB(O)O + [H]	100.1
C-H	N[CH]C(O)(O)CB(O)O + [H]	93.0
O-H	NCC([O])(O)CB(O)O + [H]	107.7
C-H	NCC(O)(O)[CH]B(O)O + [H]	95.8
O-H	NCC(O)(O)CB([O])O + [H]	113.6

### NCCC(O)(O)Br

bond	radicals formed	bond dissociation enthalpy (kcal/mol)
C-N	[NH2] + [CH2]CC(O)(O)Br	91.2
C-C	[CH2]N + [CH2]C(O)(O)Br	89.1
C-C	[CH2]CN + O[C](O)Br	95.8
C-O	NCC[C](O)Br + [OH]	101.7
C-Br	NCC[C](O)O + [Br]	70.4
N-H	[NH]CCC(O)(O)Br + [H]	101.1
C-H	N[CH]CC(O)(O)Br + [H]	94.4

### NCCC(O)(O)CC(=O)O

bond	radicals formed	bond dissociation enthalpy (kcal/mol)
C-N	[NH2] + [CH2]CC(O)(O)CC(=O)O	88.1
C-C	[CH2]N + [CH2]C(O)(O)CC(=O)O	86.7
C-C	[CH2]CN + O=C(O)C[C](O)O	90.7
C-O	NCC[C](O)CC(=O)O + [OH]	99.6
C-C	NCC[C](O)O + [CH2]C(=O)O	84.1
C-C	[CH2]C(O)(O)CCN + O=[C]O	95.0
C-O	NCCC(O)(O)C[C]=O + [OH]	110.3
N-H	[NH]CCC(O)(O)CC(=O)O + [H]	101.1
C-H	N[CH]CC(O)(O)CC(=O)O + [H]	92.0
C-H	NC[CH]C(O)(O)CC(=O)O + [H]	102.5
O-H	NCCC([O])(O)CC(=O)O + [H]	111.0
C-H	NCCC(O)(O)[CH]C(=O)O + [H]	99.4
O-H	NCCC(O)(O)CC([O])=O + [H]	110.4